Computed electron affinities of radicals (gas phase, 298.15 K, ±0.02 eV)

radical,anion,electron affinity (eV)
C#CN1CC(C)[CH]C1=O,C#CN1CC(C)[CH-]C1=O,1.918
[C]#CN1CC(C)CC1=O,[C-]#CN1CC(C)CC1=O,2.758